Relaxed molecules: calculated positions (Å); atoms in no particular order

atom x y z
C1 -2.12 -0.10 -2.75
F2 3.38 0.90 3.93
C3 1.38 1.58 1.57
H4 3.47 -1.07 1.28
C5 -2.05 -0.66 0.01
H6 1.62 -1.86 -0.16
H7 -0.47 -1.62 -1.06
H8 -4.10 -1.21 -0.39
C9 -0.71 -0.61 -0.73
C10 -0.88 0.24 -1.99
H11 -2.37 0.36 0.24
C12 2.51 0.78 1.75
H13 -0.52 1.76 0.62
H14 -0.86 1.30 -1.73
C15 3.61 1.25 2.66
Cl16 0.55 0.02 -3.06
H17 -1.92 -1.17 0.97
H18 1.33 2.55 2.04
H19 -3.97 -1.05 -2.86
C20 -3.11 -1.35 -0.83
C21 1.55 -0.90 0.33
H22 -2.93 -2.43 -0.85
C23 2.60 -0.46 1.14
F24 3.74 2.58 2.64
H25 -2.17 0.27 -3.77
F26 4.79 0.72 2.33
C27 -3.11 -0.83 -2.24
C28 0.42 -0.12 0.14
C29 0.35 1.13 0.76

Bonds of each atom but hydrogen, with their lengths:
C1: C10 1.49, H25 1.09, C27 1.33
F2: C15 1.34
C3: C12 1.40, H18 1.08, C29 1.39
C5: C9 1.53, H11 1.09, H17 1.09, C20 1.52
C9: C5 1.53, H7 1.09, C10 1.53, C28 1.51
C10: C1 1.49, C9 1.53, H14 1.09, Cl16 1.80
C12: C3 1.40, C15 1.50, C23 1.38
C15: F2 1.34, C12 1.50, F24 1.34, F26 1.33
Cl16: C10 1.80
C20: C5 1.52, H8 1.09, H22 1.10, C27 1.50
C21: H6 1.08, C23 1.40, C28 1.39
C23: H4 1.07, C12 1.38, C21 1.40
F24: C15 1.34
F26: C15 1.33
C27: C1 1.33, H19 1.08, C20 1.50
C28: C9 1.51, C21 1.39, C29 1.40
C29: C3 1.39, H13 1.08, C28 1.40

Double bond: C1=C27
Aromatic bonds: C3:C12, C3:C29, C12:C23, C21:C23, C21:C28, C28:C29

SMILES: FC(F)(F)c1ccc([C@H]2CCC=C[C@@H]2Cl)cc1

Atoms in the order of the SMILES: F24, C15, F2, F26, C12, C3, C29, C28, C9, C5, C20, C27, C1, C10, Cl16, C21, C23

atom x y z
C1 -1.30 0.01 1.30
C2 -2.49 0.73 1.66
H3 0.35 2.26 -1.64
H4 -3.17 2.67 0.80
H5 1.86 -0.57 0.95
C6 -0.69 0.74 0.33
H7 0.96 -2.82 0.41
C8 1.35 -0.67 -0.01
H9 1.92 -1.23 -2.07
H10 -0.10 -2.09 -0.89
H11 -3.22 0.46 2.39
C12 -2.50 1.84 0.89
C13 2.03 -1.52 -1.04
C14 0.92 1.40 -1.34
H15 2.99 -1.93 -0.79
H16 -0.96 -0.93 1.70
O17 -1.41 1.87 0.07
C18 0.55 0.52 -0.40
F19 2.07 1.28 -2.01
C20 0.82 -2.04 -0.33

Bonds of each atom but hydrogen, with their lengths:
C1: C2 1.44, C6 1.36, H16 1.08
C2: C1 1.44, H11 1.07, C12 1.35
C6: C1 1.36, O17 1.36, C18 1.46
C8: H5 1.09, C13 1.50, C18 1.49, C20 1.50
C12: C2 1.35, H4 1.07, O17 1.36
C13: C8 1.50, H9 1.08, H15 1.07, C20 1.50
C14: H3 1.07, C18 1.34, F19 1.34
O17: C6 1.36, C12 1.36
C18: C6 1.46, C8 1.49, C14 1.34
F19: C14 1.34
C20: H7 1.08, C8 1.50, H10 1.08, C13 1.50

Double bond: C14=C18
Aromatic bonds: C1:C2, C1:C6, C2:C12, C6:O17, C12:O17

SMILES: F/C=C(/c1ccco1)C1CC1

Atoms in the order of the SMILES: F19, C14, C18, C6, C1, C2, C12, O17, C8, C20, C13

atom x y z
C1 0.44 -1.21 2.07
H2 -0.94 -0.29 0.04
C3 -0.54 -0.31 -2.58
H4 1.54 2.84 0.53
Si5 -2.29 0.23 -2.42
C6 1.52 0.80 0.99
H7 -3.25 -0.89 -2.54
H8 2.33 0.88 1.71
N9 -0.06 -0.70 -0.22
H10 -2.51 0.84 -1.09
C11 1.09 1.88 0.35
H12 -2.62 1.23 -3.45
H13 0.30 1.83 -0.38
C14 0.24 -0.55 3.21
C15 0.28 -0.63 -1.55
C16 0.97 -0.60 0.80
H17 1.80 -1.23 0.45
H18 0.47 0.50 3.31
H19 0.19 -2.26 1.99
H20 1.31 -0.92 -1.74
H21 -0.09 -0.38 -3.56
H22 -0.16 -1.06 4.07

Bonds of each atom but hydrogen, with their lengths:
C1: C14 1.33, C16 1.51, H19 1.08
C3: Si5 1.84, C15 1.35, H21 1.08
Si5: C3 1.84, H7 1.48, H10 1.48, H12 1.47
C6: H8 1.09, C11 1.33, C16 1.52
N9: H2 1.01, C15 1.37, C16 1.45
C11: H4 1.08, C6 1.33, H13 1.08
C14: C1 1.33, H18 1.08, H22 1.08
C15: C3 1.35, N9 1.37, H20 1.09
C16: C1 1.51, C6 1.52, N9 1.45, H17 1.10

Double bonds: C1=C14, C3=C15, C6=C11

SMILES: C=CC(C=C)N/C=C\[SiH3]

Atoms in the order of the SMILES: C14, C1, C16, C6, C11, N9, C15, C3, Si5

atom x y z
H1 1.27 1.35 0.44
H2 -0.40 -1.95 -4.96
H3 -0.06 -1.36 0.98
H4 -0.06 0.69 -0.48
H5 0.88 2.13 3.42
H6 1.28 -0.70 1.90
H7 2.70 -0.71 -0.15
C8 0.82 -0.71 0.91
H9 -2.19 -0.53 2.14
H10 -0.99 -3.50 -3.11
C11 -0.28 -2.70 -2.95
Si12 -0.82 1.50 1.72
H13 2.26 0.14 -2.33
H14 -1.91 3.72 1.82
C15 0.05 -1.83 -3.98
C16 0.96 -0.81 -3.76
H17 1.23 -0.13 -4.55
H18 -0.32 3.84 1.07
H19 -3.12 0.93 2.45
C20 -1.22 3.23 1.13
C21 1.22 -1.52 -1.45
H22 0.05 -3.23 -0.89
H23 -2.85 0.40 0.79
C24 0.39 0.70 0.52
C25 -2.39 0.48 1.78
H26 -1.68 3.21 0.14
C27 1.81 -1.34 -0.08
C28 0.30 -2.54 -1.69
H29 2.14 -2.31 0.30
H30 -0.73 2.06 4.13
C31 -0.06 1.57 3.42
C32 1.54 -0.66 -2.50
H33 0.15 0.58 3.81

Bonds of each atom but hydrogen, with their lengths:
C8: H3 1.10, H6 1.09, C24 1.52, C27 1.54
C11: H10 1.08, C15 1.39, C28 1.40
Si12: C20 1.87, C24 1.88, C25 1.87, C31 1.86
C15: H2 1.09, C11 1.39, C16 1.38
C16: C15 1.38, H17 1.08, C32 1.40
C20: Si12 1.87, H14 1.09, H18 1.09, H26 1.09
C21: C27 1.50, C28 1.39, C32 1.39
C24: H1 1.10, H4 1.10, C8 1.52, Si12 1.88
C25: H9 1.09, Si12 1.87, H19 1.09, H23 1.09
C27: H7 1.09, C8 1.54, C21 1.50, H29 1.09
C28: C11 1.40, C21 1.39, H22 1.09
C31: H5 1.09, Si12 1.86, H30 1.09, H33 1.08
C32: H13 1.09, C16 1.40, C21 1.39

Aromatic bonds: C11:C15, C11:C28, C15:C16, C16:C32, C21:C28, C21:C32

SMILES: C[Si](C)(C)CCCc1ccccc1

Atoms in the order of the SMILES: C20, Si12, C25, C31, C24, C8, C27, C21, C32, C16, C15, C11, C28